# Electron affinities of radicals, calculated (isolated molecules, 298.15 K, from a machine-learned potential, ±0.02 eV)

radical: anion | electron affinity (eV)
CC[C](CC(C)C)C(=O)NCc1ccccc1: CC[C-](CC(C)C)C(=O)NCc1ccccc1 | 1.541
[NH]C(O)Cc1ccc(N)cc1: [NH-]C(O)Cc1ccc(N)cc1 | 1.554
[NH]c1ccc(CC(N)O)cc1: [NH-]c1ccc(CC(N)O)cc1 | 1.889
[NH]c1ccc(C2CN=NN2)cc1: [NH-]c1ccc(C2CN=NN2)cc1 | 2.007
CN(C)C[N]c1cccc(Cl)c1: CN(C)C[N-]c1cccc(Cl)c1 | 2.101
CC(=O)CC=CC=Nc1ccc([NH])cc1: CC(=O)CC=CC=Nc1ccc([NH-])cc1 | 2.110
Nc1ccc(C2CN=N[N]2)cc1: Nc1ccc(C2CN=N[N-]2)cc1 | 2.205
O=CCNC(=O)[CH]N[N+](=O)[O-]: O=CCNC(=O)[CH-]N[N+](=O)[O-] | 2.233
Nc1ccc(CC(N)[O])cc1: Nc1ccc(CC(N)[O-])cc1 | 2.275
[CH2]C(=O)CC=CC=Nc1ccc(N)cc1: [CH2-]C(=O)CC=CC=Nc1ccc(N)cc1 | 2.290
CC(=O)[CH]C=CC=Nc1ccc(N)cc1: CC(=O)[CH-]C=CC=Nc1ccc(N)cc1 | 2.311
O=C[CH]NC(=O)CN[N+](=O)[O-]: O=C[CH-]NC(=O)CN[N+](=O)[O-] | 2.445
[O]Cc1ccccc1[N+](=O)[O-]: O=[N+]([O-])c1ccccc1C[O-] | 2.505
CCC(CC(C)C)C(=O)[N]Cc1ccccc1: CCC(CC(C)C)C(=O)[N-]Cc1ccccc1 | 3.030
[NH]C(=O)c1ncccc1C=O: [NH-]C(=O)c1ncccc1C=O | 3.358
O=C1C=C(c2ccccc2)[N]C(=O)N1: O=c1cc(-c2ccccc2)[n-]c(=O)[nH]1 | 3.558
O=C1C=C(c2ccccc2)NC(=O)[N]1: O=c1cc(-c2ccccc2)[nH]c(=O)[n-]1 | 3.904
O=CC[N]C(=O)CN[N+](=O)[O-]: O=CC[N-]C(=O)CN[N+](=O)[O-] | 3.937